Conformers (computed, isolated molecules, atoms numbered as in the SMILES, hydrogens last, ±0.1 kcal/mol)

**CN(C)C[Si](C)(C)[C@@]1(C(=O)CO)C[C@H]2SCO[C@@H]3CCCC[C@H]3[C@@H]21**

| conformer | shape | ΔE (kcal/mol) |
| --- | --- | --- |
| 1 | C1-N2-C4-Si5 67°; N2-C4-Si5-C6 -85°; C4-Si5-C8-C9 170°; Si5-C8-C9-O10 -79°; C8-C9-C11-O12 -169°; O17 on C18 equatorial; C24 on C23 equatorial; hydrogen bond O12-H···O10 1.98 Å | 0.00 |
| 2 | C1-N2-C4-Si5 149°; N2-C4-Si5-C6 -65°; C4-Si5-C8-C9 37°; Si5-C8-C9-O10 -78°; C8-C9-C11-O12 -170°; O17 on C18 equatorial; C24 on C23 equatorial; hydrogen bond O12-H···O10 1.98 Å | 0.15 |
| 3 | C1-N2-C4-Si5 -149°; N2-C4-Si5-C6 -170°; C4-Si5-C8-C9 32°; Si5-C8-C9-O10 -81°; C8-C9-C11-O12 -170°; O17 on C18 equatorial; C24 on C23 equatorial; hydrogen bond O12-H···O10 1.98 Å | 0.18 |
| 4 | C1-N2-C4-Si5 159°; N2-C4-Si5-C6 -56°; C4-Si5-C8-C9 44°; Si5-C8-C9-O10 80°; C8-C9-C11-O12 157°; O17 on C18 equatorial; C24 on C23 equatorial; hydrogen bond O12-H···O10 2.00 Å | 1.96 |
| 5 | C1-N2-C4-Si5 77°; N2-C4-Si5-C6 173°; C4-Si5-C8-C9 166°; Si5-C8-C9-O10 -76°; C8-C9-C11-O12 -171°; hydrogen bond O12-H···O10 1.98 Å | 5.95 |

**CO/C(CCF)=N/CN**

| conformer | shape | ΔE (kcal/mol) |
| --- | --- | --- |
| 1 | C1-O2-C3-C4 177°; O2-C3-C4-C5 -74°; C3-C4-C5-F6 -65°; C3-N7-C8-N9 -100°; N7-C8-N9-H19 -56° | 0.00 |
| 2 | C1-O2-C3-C4 177°; O2-C3-C4-C5 -73°; C3-C4-C5-F6 -64°; C3-N7-C8-N9 -175°; N7-C8-N9-H19 -55° | 0.56 |
| 3 | C1-O2-C3-C4 -178°; O2-C3-C4-C5 80°; C3-C4-C5-F6 -179°; C3-N7-C8-N9 175°; N7-C8-N9-H19 58° | 1.15 |
| 4 | C1-O2-C3-C4 180°; O2-C3-C4-C5 -1°; C3-C4-C5-F6 -180°; C3-N7-C8-N9 -180°; N7-C8-N9-H19 57° | 1.18 |
| 5 | C1-O2-C3-C4 -178°; O2-C3-C4-C5 74°; C3-C4-C5-F6 -177°; C3-N7-C8-N9 72°; N7-C8-N9-H19 178° | 1.54 |

**CO/C(CCF)=N\CN**

| conformer | shape | ΔE (kcal/mol) |
| --- | --- | --- |
| 1 | C1-O2-C3-C4 -2°; O2-C3-C4-C5 180°; C3-C4-C5-F6 -179°; C3-N7-C8-N9 -178°; N7-C8-N9-H19 -58° | 0.00 |
| 2 | C1-O2-C3-C4 2°; O2-C3-C4-C5 97°; C3-C4-C5-F6 -66°; C3-N7-C8-N9 -180°; N7-C8-N9-H19 58° | 1.17 |
| 3 | C1-O2-C3-C4 3°; O2-C3-C4-C5 -167°; C3-C4-C5-F6 75°; C3-N7-C8-N9 178°; N7-C8-N9-H19 -58° | 1.53 |
| 4 | C1-O2-C3-C4 2°; O2-C3-C4-C5 -179°; C3-C4-C5-F6 180°; C3-N7-C8-N9 170°; N7-C8-N9-H19 56° | 2.23 |